Computed conformers of CP(C)c1c(C(=O)O)cn(CCO)c1C(F)(F)F (isolated molecules, atoms numbered as in the SMILES, hydrogens last, from a machine-learned potential, ±0.4 kJ/mol)

conformer  shape                                                                                            energy above the lowest (kJ/mol)
1          C1-P2-C4-C5 56°; C4-C5-C6-O7 -2°; C5-C6-O8-H25 180°; C9-N10-C11-C12 98°; N10-C11-C12-O13 -62°    0.0
2          C1-P2-C4-C5 48°; C4-C5-C6-O7 2°; C5-C6-O8-H25 -180°; C9-N10-C11-C12 -99°; N10-C11-C12-O13 62°    7.3
3          C1-P2-C4-C5 114°; C4-C5-C6-O7 -174°; C5-C6-O8-H25 1°; C9-N10-C11-C12 101°; N10-C11-C12-O13 -62°  7.5
4          C1-P2-C4-C5 45°; C4-C5-C6-O7 4°; C5-C6-O8-H25 -179°; C9-N10-C11-C12 -23°; N10-C11-C12-O13 71°    9.4
5          C1-P2-C4-C5 54°; C4-C5-C6-O7 -1°; C5-C6-O8-H25 179°; C9-N10-C11-C12 63°; N10-C11-C12-O13 64°     12.4